## Calculated reaction enthalpies from bond strengths (isolated molecules, 298.15 K, bond dissociation enthalpies in kJ/mol, from a machine-learned potential, ±2 kJ/mol)

N#CCC(=O)C(O)C(=O)O + ClCl (chlorine) → Cl (hydrogen chloride) + N#CCC(=O)C(O)(Cl)C(=O)O: ΔH -109 kJ/mol
  broken: H-C in N#CCC(=O)C(O)C(=O)O 321, Cl-Cl in ClCl (chlorine) 242
  formed: H-Cl in Cl (hydrogen chloride) 431, C-Cl in N#CCC(=O)C(O)(Cl)C(=O)O 241